## Computed tautomers (isolated molecules, 298.15 K, from a machine-learned potential, ±0.4 kcal/mol)

tautomer A,tautomer B,ΔH (A to B) (kcal/mol),ΔG (A to B) (kcal/mol)
COP(=O)(CC(=O)NCN=C(C)O)OC,COP(=O)(CC(=O)NCNC(C)=O)OC,-11.4,-12.0
C=C(O)NCNC(O)=CP(=O)(OC)OC,COP(=O)(CC(=O)NCNC(C)=O)OC,-38.8,-39.8
COP(=O)(CC(O)=NCN=C(C)O)OC,COP(=O)(CC(=O)NCNC(C)=O)OC,-28.8,-29.0
C=C(O)NCNC(=O)CP(=O)(OC)OC,COP(=O)(CC(=O)NCNC(C)=O)OC,-24.7,-26.0
O=[N+]([O-])CC=C=[N+]([O-])O,O=[N+]([O-])C=CC[N+](=O)[O-],-37.3,-36.2
O=[N+]([O-])C=CC=[N+]([O-])O,O=[N+]([O-])C=CC[N+](=O)[O-],-4.0,-4.1
[O-][N+](O)=C=CC=[N+]([O-])O,O=[N+]([O-])C=CC[N+](=O)[O-],-44.0,-43.0
CC(O)=Nc1nnsn1,CC(=O)Nc1nnsn1,-6.2,-6.6
CC(=O)N=c1nns[nH]1,CC(=O)Nc1nnsn1,-19.3,-19.3
C=C(O)N=c1nns[nH]1,CC(=O)Nc1nnsn1,-47.8,-47.4
C=C(O)Nc1nnsn1,CC(=O)Nc1nnsn1,-20.3,-20.3
COC(=O)[SiH2]CC(=N)O,COC(=O)[SiH2]CC(N)=O,-13.6,-13.5
COC(=O)[SiH2]C=C(N)O,COC(=O)[SiH2]CC(N)=O,-16.3,-16.8
Cc1cnc(-c2ccccc2)[nH]1,Cc1c[nH]c(-c2ccccc2)n1,-0.6,-0.6
CC(O)=CC(=O)NCF,CC(=O)CC(=O)NCF,0.1,-0.8
C=C(O)CC(O)=NCF,CC(=O)CC(=O)NCF,-24.2,-25.0
CC(O)=CC(O)=NCF,CC(=O)CC(=O)NCF,-12.7,-13.7
C=C(O)C=C(O)NCF,CC(=O)CC(=O)NCF,-27.2,-27.9
C=C(O)COCCN,CC(=O)COCCN,-9.6,-11.4
CC(O)=COCCN,CC(=O)COCCN,-7.2,-7.6
N=C(O)C1CCC(c2ccccc2)C1,NC(=O)C1CCC(c2ccccc2)C1,-12.3,-13.0
NC(O)=C1CCC(c2ccccc2)C1,NC(=O)C1CCC(c2ccccc2)C1,-22.5,-22.4
COC(O)=CC=CC=N,COC(=O)C=CC=CN,-25.0,-24.9
COC(=O)CC=CC=N,COC(=O)C=CC=CN,-4.9,-4.6
COC(=O)C=CCC=N,COC(=O)C=CC=CN,-6.2,-5.8
OC=Cc1ccc(F)cc1,O=CCc1ccc(F)cc1,-5.4,-6.0
OCCNC(O)=NCc1ccccc1,O=C(NCCO)NCc1ccccc1,-15.7,-16.1
OCCN=C(O)NCc1ccccc1,O=C(NCCO)NCc1ccccc1,-15.1,-15.5
C=CCOC(O)C(=O)C(=O)O,C=CCOC(=O)C(O)C(=O)O,-19.0,-18.3
C=CCOC(O)=C(O)C(=O)O,C=CCOC(=O)C(O)C(=O)O,-13.7,-12.9
C=CCOC(=O)C(=O)C(O)O,C=CCOC(=O)C(O)C(=O)O,-19.9,-18.8
C=CCOC(=O)C(O)=C(O)O,C=CCOC(=O)C(O)C(=O)O,-11.0,-10.1